A molecule relaxed and distorted: computed positions (Å); atoms in the order of the SMILES, hydrogens last

**CC(C)C/C(=N\O)N(C)C**

6048 meV higher:
26
positions
C 0.067 -0.147 -2.818
C -0.236 0.411 -1.528
C -1.666 0.736 -1.318
C 0.051 -0.893 -0.581
C -0.043 -0.606 0.763
N -1.019 -1.043 1.613
O -1.969 -1.852 0.872
N 0.741 0.357 1.381
C 2.018 0.259 0.992
C 0.313 0.696 2.936
H 1.150 -0.303 -3.103
H -0.559 -0.872 -3.256
H -0.044 0.811 -3.512
H 0.629 1.064 -1.286
H -1.955 1.646 -1.834
H -2.357 0.087 -1.654
H -1.752 0.985 -0.309
H 1.183 -1.386 -0.760
H -0.593 -1.676 -0.748
H -2.536 -2.127 1.443
H 2.609 1.163 1.499
H 2.574 -0.505 1.561
H 2.152 0.321 0.152
H -0.575 0.991 2.942
H 0.742 -0.114 3.516
H 1.144 1.503 3.039

Relaxed:
26
positions
C 0.124 -0.040 -2.934
C -0.186 0.331 -1.491
C -1.613 0.844 -1.353
C 0.047 -0.881 -0.582
C -0.149 -0.558 0.871
N -1.092 -1.023 1.614
O -1.980 -1.846 0.875
N 0.692 0.389 1.446
C 2.102 0.322 1.105
C 0.460 0.672 2.851
H 1.152 -0.385 -3.046
H -0.537 -0.841 -3.272
H -0.021 0.813 -3.597
H 0.494 1.129 -1.180
H -1.769 1.724 -1.977
H -2.323 0.075 -1.664
H -1.842 1.111 -0.322
H 1.054 -1.271 -0.736
H -0.647 -1.674 -0.850
H -2.595 -2.114 1.559
H 2.590 1.215 1.489
H 2.598 -0.556 1.539
H 2.241 0.304 0.028
H -0.585 0.922 3.004
H 0.698 -0.183 3.491
H 1.084 1.517 3.134